## Calculated bond strengths (isolated molecules, 298.15 K, some bonds left out, ±1.8 kJ/mol)

### NC(O)(S)CC=O

| bond | radicals formed | bond dissociation enthalpy (kJ/mol) |
| --- | --- | --- |
| C-N | [NH2] + O=CC[C](O)S | 353.0 |
| C-O | N[C](S)CC=O + [OH] | 375.2 |
| C-S | N[C](O)CC=O + [SH] | 287.3 |
| C-C | N[C](O)S + [CH2]C=O | 319.1 |
| C-C | [CH2]C(N)(O)S + [CH]=O | 348.4 |
| N-H | [NH]C(O)(S)CC=O + [H] | 425.9 |
| S-H | NC(O)([S])CC=O + [H] | 366.9 |
| C-H | NC(O)(S)[CH]C=O + [H] | 374.9 |
| C-H | NC(O)(S)C[C]=O + [H] | 376.9 |

### NC(O)(S)CF

| bond | radicals formed | bond dissociation enthalpy (kJ/mol) |
| --- | --- | --- |
| C-N | [NH2] + O[C](S)CF | 361.6 |
| C-O | N[C](S)CF + [OH] | 376.3 |
| C-S | N[C](O)CF + [SH] | 292.8 |
| C-C | N[C](O)S + [CH2]F | 355.0 |
| C-F | [CH2]C(N)(O)S + [F] | 468.7 |
| N-H | [NH]C(O)(S)CF + [H] | 421.2 |
| S-H | NC(O)([S])CF + [H] | 368.6 |
| C-H | NC(O)(S)[CH]F + [H] | 423.9 |

### NC(O)([SiH3])COc1ccccc1

| bond | radicals formed | bond dissociation enthalpy (kJ/mol) |
| --- | --- | --- |
| C-N | [NH2] + O[C]([SiH3])COc1ccccc1 | 341.8 |
| C-O | N[C]([SiH3])COc1ccccc1 + [OH] | 357.8 |
| C-Si | N[C](O)COc1ccccc1 + [SiH3] | 317.2 |
| C-C | N[C](O)[SiH3] + [CH2]Oc1ccccc1 | 329.8 |
| C-O | [CH2]C(N)(O)[SiH3] + [O]c1ccccc1 | 280.4 |
| C-O | NC(O)([SiH3])C[O] + [c]1ccccc1 | 428.3 |
| N-H | [NH]C(O)([SiH3])COc1ccccc1 + [H] | 411.1 |
| Si-H | NC(O)([SiH2])COc1ccccc1 + [H] | 386.7 |
| C-H | NC(O)([SiH3])[CH]Oc1ccccc1 + [H] | 403.4 |
| C-H | NC(O)([SiH3])COc1[c]cccc1 + [H] | 471.9 |
| C-H | NC(O)([SiH3])COc1c[c]ccc1 + [H] | 471.0 |
| C-H | NC(O)([SiH3])COc1cc[c]cc1 + [H] | 475.9 |

### NC(O)CC1CC1

| bond | radicals formed | bond dissociation enthalpy (kJ/mol) |
| --- | --- | --- |
| C-N | [NH2] + O[CH]CC1CC1 | 370.3 |
| C-O | N[CH]CC1CC1 + [OH] | 395.4 |
| C-C | N[CH]O + [CH2]C1CC1 | 353.5 |
| C-C | [CH2]C(N)O + [CH]1CC1 | 417.6 |
| N-H | [NH]C(O)CC1CC1 + [H] | 424.6 |
| C-H | N[C](O)CC1CC1 + [H] | 392.8 |
| O-H | NC([O])CC1CC1 + [H] | 444.4 |
| C-H | NC(O)[CH]C1CC1 + [H] | 409.3 |
| C-H | NC(O)C[C]1CC1 + [H] | 443.7 |
| C-H | NC(O)CC1[CH]C1 + [H] | 455.4 |

### NC(O)CCCO

| bond | radicals formed | bond dissociation enthalpy (kJ/mol) |
| --- | --- | --- |
| C-N | [NH2] + O[CH]CCCO | 372.7 |
| C-O | N[CH]CCCO + [OH] | 394.3 |
| C-C | N[CH]O + [CH2]CCO | 368.7 |
| C-C | [CH2]C(N)O + [CH2]CO | 383.3 |
| C-C | [CH2]CC(N)O + [CH2]O | 367.4 |
| C-O | [CH2]CCC(N)O + [OH] | 401.1 |
| N-H | [NH]C(O)CCCO + [H] | 428.3 |
| C-H | N[C](O)CCCO + [H] | 386.0 |
| O-H | NC([O])CCCO + [H] | 448.6 |
| C-H | NC(O)[CH]CCO + [H] | 411.3 |
| C-H | NC(O)C[CH]CO + [H] | 407.8 |
| C-H | NC(O)CC[CH]O + [H] | 393.3 |
| O-H | NC(O)CCC[O] + [H] | 445.5 |

### NC(O)CCCl

| bond | radicals formed | bond dissociation enthalpy (kJ/mol) |
| --- | --- | --- |
| C-N | [NH2] + O[CH]CCCl | 370.6 |
| C-O | N[CH]CCCl + [OH] | 394.4 |
| C-C | N[CH]O + [CH2]CCl | 364.4 |
| C-C | [CH2]C(N)O + [CH2]Cl | 376.7 |
| C-Cl | [CH2]CC(N)O + [Cl] | 358.2 |
| N-H | [NH]C(O)CCCl + [H] | 425.8 |
| C-H | N[C](O)CCCl + [H] | 394.3 |
| O-H | NC([O])CCCl + [H] | 446.3 |
| C-H | NC(O)[CH]CCl + [H] | 418.5 |
| C-H | NC(O)C[CH]Cl + [H] | 411.2 |

### NC(O)CF

| bond | radicals formed | bond dissociation enthalpy (kJ/mol) |
| --- | --- | --- |
| C-N | [NH2] + O[CH]CF | 372.0 |
| C-O | N[CH]CF + [OH] | 389.7 |
| C-C | N[CH]O + [CH2]F | 375.0 |
| C-F | [CH2]C(N)O + [F] | 477.8 |
| N-H | [NH]C(O)CF + [H] | 429.6 |
| C-H | N[C](O)CF + [H] | 395.4 |
| O-H | NC([O])CF + [H] | 453.0 |
| C-H | NC(O)[CH]F + [H] | 425.3 |

### NC(O)COC(F)(F)F

| bond | radicals formed | bond dissociation enthalpy (kJ/mol) |
| --- | --- | --- |
| C-N | [NH2] + O[CH]COC(F)(F)F | 374.8 |
| C-O | N[CH]COC(F)(F)F + [OH] | 390.9 |
| C-C | N[CH]O + [CH2]OC(F)(F)F | 370.6 |
| C-O | [CH2]C(N)O + [O]C(F)(F)F | 419.8 |
| C-O | NC(O)C[O] + F[C](F)F | 436.3 |
| C-F | NC(O)CO[C](F)F + [F] | 536.3 |
| N-H | [NH]C(O)COC(F)(F)F + [H] | 431.2 |
| C-H | N[C](O)COC(F)(F)F + [H] | 398.6 |
| O-H | NC([O])COC(F)(F)F + [H] | 453.6 |
| C-H | NC(O)[CH]OC(F)(F)F + [H] | 425.0 |